## Calculated bond dissociation enthalpy by substituent (isolated molecules, 298.15 K, ±0.02 eV)

substituent,molecule,product,bond dissociation enthalpy (eV)
aminomethyl,NCc1cccc(C(=O)OCCl)c1,NCc1cccc([C]=O)c1 + [O]CCl,4.135
methyl,Cc1cccc(C(=O)OCCl)c1,Cc1cccc([C]=O)c1 + [O]CCl,4.136
methylthio,CSc1cccc(C(=O)OCCl)c1,CSc1cccc([C]=O)c1 + [O]CCl,4.137
H,O=C(OCCl)c1ccccc1,O=[C]c1ccccc1 + [O]CCl,4.137
mercapto,O=C(OCCl)c1cccc(S)c1,O=[C]c1cccc(S)c1 + [O]CCl,4.140
chloro,O=C(OCCl)c1cccc(Cl)c1,O=[C]c1cccc(Cl)c1 + [O]CCl,4.144
cyclopropyl,O=C(OCCl)c1cccc(C2CC2)c1,O=[C]c1cccc(C2CC2)c1 + [O]CCl,4.146
carboxy,O=C(O)c1cccc(C(=O)OCCl)c1,O=[C]c1cccc(C(=O)O)c1 + [O]CCl,4.147
trifluoromethyl,O=C(OCCl)c1cccc(C(F)(F)F)c1,O=[C]c1cccc(C(F)(F)F)c1 + [O]CCl,4.153
acetamido,CC(=O)Nc1cccc(C(=O)OCCl)c1,CC(=O)Nc1cccc([C]=O)c1 + [O]CCl,4.191
ethyl,CCc1cccc(C(=O)OCCl)c1,CCc1cccc([C]=O)c1 + [O]CCl,4.192
amino,Nc1cccc(C(=O)OCCl)c1,Nc1cccc([C]=O)c1 + [O]CCl,4.194
methoxy,COc1cccc(C(=O)OCCl)c1,COc1cccc([C]=O)c1 + [O]CCl,4.194
dimethylamino,CN(C)c1cccc(C(=O)OCCl)c1,CN(C)c1cccc([C]=O)c1 + [O]CCl,4.194
benzyl,O=C(OCCl)c1cccc(Cc2ccccc2)c1,O=[C]c1cccc(Cc2ccccc2)c1 + [O]CCl,4.195
isopropyl,CC(C)c1cccc(C(=O)OCCl)c1,CC(C)c1cccc([C]=O)c1 + [O]CCl,4.196
vinyl,C=Cc1cccc(C(=O)OCCl)c1,C=Cc1cccc([C]=O)c1 + [O]CCl,4.196
hydroxymethyl,O=C(OCCl)c1cccc(CO)c1,O=[C]c1cccc(CO)c1 + [O]CCl,4.197
ethynyl,C#Cc1cccc(C(=O)OCCl)c1,C#Cc1cccc([C]=O)c1 + [O]CCl,4.197
methoxycarbonyl,COC(=O)c1cccc(C(=O)OCCl)c1,COC(=O)c1cccc([C]=O)c1 + [O]CCl,4.198
hydroxy,O=C(OCCl)c1cccc(O)c1,O=[C]c1cccc(O)c1 + [O]CCl,4.199
tert-butyl,CC(C)(C)c1cccc(C(=O)OCCl)c1,CC(C)(C)c1cccc([C]=O)c1 + [O]CCl,4.199
phenyl,O=C(OCCl)c1cccc(-c2ccccc2)c1,O=[C]c1cccc(-c2ccccc2)c1 + [O]CCl,4.199
acetoxy,CC(=O)Oc1cccc(C(=O)OCCl)c1,CC(=O)Oc1cccc([C]=O)c1 + [O]CCl,4.200
fluoro,O=C(OCCl)c1cccc(F)c1,O=[C]c1cccc(F)c1 + [O]CCl,4.201
bromo,O=C(OCCl)c1cccc(Br)c1,O=[C]c1cccc(Br)c1 + [O]CCl,4.203
acetyl,CC(=O)c1cccc(C(=O)OCCl)c1,CC(=O)c1cccc([C]=O)c1 + [O]CCl,4.207
carbamoyl,NC(=O)c1cccc(C(=O)OCCl)c1,NC(=O)c1cccc([C]=O)c1 + [O]CCl,4.207
formyl,O=Cc1cccc(C(=O)OCCl)c1,O=[C]c1cccc(C=O)c1 + [O]CCl,4.209
cyano,N#Cc1cccc(C(=O)OCCl)c1,N#Cc1cccc([C]=O)c1 + [O]CCl,4.210
nitro,O=C(OCCl)c1cccc([N+](=O)[O-])c1,O=[C]c1cccc([N+](=O)[O-])c1 + [O]CCl,4.221
methylsulfonyl,CS(=O)(=O)c1cccc(C(=O)OCCl)c1,CS(=O)(=O)c1cccc([C]=O)c1 + [O]CCl,4.226

substituent,molecule,product,bond dissociation enthalpy (eV)
methyl,CCC(=O)NCSC,CCC([NH])=O + [CH2]SC,3.843
H,CSCNC(C)=O,[CH2]SC + CC([NH])=O,3.852
ethyl,CCCC(=O)NCSC,CCCC([NH])=O + [CH2]SC,3.877
tert-butyl,CSCNC(=O)CC(C)(C)C,[CH2]SC + CC(C)(C)CC([NH])=O,3.879
isopropyl,CSCNC(=O)CC(C)C,[CH2]SC + CC(C)CC([NH])=O,3.883
cyclopropyl,CSCNC(=O)CC1CC1,[CH2]SC + [NH]C(=O)CC1CC1,3.883
hydroxy,CSCNC(=O)CO,[CH2]SC + [NH]C(=O)CO,3.904
hydroxymethyl,CSCNC(=O)CCO,[CH2]SC + [NH]C(=O)CCO,3.917
aminomethyl,CSCNC(=O)CCN,[CH2]SC + [NH]C(=O)CCN,3.919
fluoromethyl,CSCNC(=O)CCF,[CH2]SC + [NH]C(=O)CCF,3.922
phenyl,CSCNC(=O)Cc1ccccc1,[CH2]SC + [NH]C(=O)Cc1ccccc1,3.923
amino,CSCNC(=O)CN,[CH2]SC + [NH]C(=O)CN,3.933
mercapto,CSCNC(=O)CS,[CH2]SC + [NH]C(=O)CS,3.933
vinyl,C=CCC(=O)NCSC,C=CCC([NH])=O + [CH2]SC,3.933
isopropenyl,C=C(C)CC(=O)NCSC,C=C(C)CC([NH])=O + [CH2]SC,3.940
acetyl,CSCNC(=O)CC(C)=O,[CH2]SC + CC(=O)CC([NH])=O,3.944
trifluoromethyl,CSCNC(=O)CC(F)(F)F,[CH2]SC + [NH]C(=O)CC(F)(F)F,3.947
formyl,CSCNC(=O)CC=O,[CH2]SC + [NH]C(=O)CC=O,3.948
acetoxy,CSCNC(=O)COC(C)=O,[CH2]SC + CC(=O)OCC([NH])=O,3.949
methylthio,CSCNC(=O)CSC,[CH2]SC + CSCC([NH])=O,3.949
benzyl,CSCNC(=O)CCc1ccccc1,[CH2]SC + [NH]C(=O)CCc1ccccc1,3.950
acetamido,CSCNC(=O)CNC(C)=O,[CH2]SC + CC(=O)NCC([NH])=O,3.953
carboxy,CSCNC(=O)CC(=O)O,[CH2]SC + [NH]C(=O)CC(=O)O,3.959
bromo,CSCNC(=O)CBr,[CH2]SC + [NH]C(=O)CBr,3.962
carbamoyl,CSCNC(=O)CC(N)=O,[CH2]SC + [NH]C(=O)CC(N)=O,3.968
methoxycarbonyl,COC(=O)CC(=O)NCSC,COC(=O)CC([NH])=O + [CH2]SC,3.971
nitro,CSCNC(=O)C[N+](=O)[O-],[CH2]SC + [NH]C(=O)C[N+](=O)[O-],3.984
ethynyl,C#CCC(=O)NCSC,C#CCC([NH])=O + [CH2]SC,3.985
chloro,CSCNC(=O)CCl,[CH2]SC + [NH]C(=O)CCl,3.993
cyano,CSCNC(=O)CC#N,[CH2]SC + N#CCC([NH])=O,3.998
methoxy,COCC(=O)NCSC,COCC([NH])=O + [CH2]SC,4.017
phosphono,CSCNC(=O)CP(=O)(O)O,[CH2]SC + [NH]C(=O)CP(=O)(O)O,4.020
methylsulfonyl,CSCNC(=O)CS(C)(=O)=O,[CH2]SC + CS(=O)(=O)CC([NH])=O,4.023
fluoro,CSCNC(=O)CF,[CH2]SC + [NH]C(=O)CF,4.042
dimethylamino,CSCNC(=O)CN(C)C,[CH2]SC + CN(C)CC([NH])=O,4.045
sulfooxy,CSCNC(=O)COS(=O)(=O)O,[CH2]SC + [NH]C(=O)COS(=O)(=O)O,4.066

substituent,molecule,product,bond dissociation enthalpy (eV)
tert-butyl,CC(C)CC(CO)C(C)(C)C,[CH2]C(CC(C)C)C(C)(C)C + [OH],3.974
H,CC(C)CCCO,[CH2]CCC(C)C + [OH],4.073
4-fluorophenyl,CC(C)CC(CO)c1ccc(F)cc1,[CH2]C(CC(C)C)c1ccc(F)cc1 + [OH],4.088
mercapto,CC(C)CC(S)CO,[CH2]C(S)CC(C)C + [OH],4.107
4-aminophenyl,CC(C)CC(CO)c1ccc(N)cc1,[CH2]C(CC(C)C)c1ccc(N)cc1 + [OH],4.121
2-hydroxyethyl,CC(C)CC(CO)CCO,[CH2]C(CCO)CC(C)C + [OH],4.151
hydroxy,CC(C)CC(O)CO,[CH2]C(O)CC(C)C + [OH],4.175
ethynyl,C#CC(CO)CC(C)C,C#CC([CH2])CC(C)C + [OH],4.181
aminomethyl,CC(C)CC(CN)CO,[CH2]C(CN)CC(C)C + [OH],4.191
carbamoyl,CC(C)CC(CO)C(N)=O,[CH2]C(CC(C)C)C(N)=O + [OH],4.200